Computed bond dissociation enthalpy by substituent (gas phase, 298.15 K, from a machine-learned potential, ±0.5 kcal/mol)

substituent,molecule,product,bond dissociation enthalpy (kcal/mol)
isopropenyl,C=C(C)C(Br)CCC,C=C(C)[C](Br)CCC + [H],86.6
silyl,CCCC([SiH3])Br,CCC[C]([SiH3])Br + [H],93.2
2-hydroxyethyl,CCCC(Br)CCO,CCC[C](Br)CCO + [H],96.5
methyl,CCCC(C)Br,CCC[C](C)Br + [H],97.3
ethyl,CCCC(Br)CC,CCC[C](Br)CC + [H],97.4
dimethylamino,CCCC(Br)N(C)C,CCC[C](Br)N(C)C + [H],97.6
H,CCCCBr,CCC[CH]Br + [H],98.7
hydroxymethyl,CCCC(Br)CO,CCC[C](Br)CO + [H],98.9